Calculated enthalpies of isomers (isolated molecules, 298.15 K)

C7H9FO2 (±0.2 kcal/mol)

isomer: enthalpy above the lowest of these (kcal/mol)
- O=C(O)/C=C(/CF)C1CC1: 0.4
- O=C(O)/C=C(\CF)C1CC1: 0.0

C14H25N5O4S (±0.3 kcal/mol)

- CN(CN)[C@]12C[C@@H](S(N)(=O)=O)[C@@H](CNc3ccc[nH]3)O[C@H]1CCO2: 0.0
- CN(CN)[C@]12C[C@H](S(N)(=O)=O)[C@H](CNc3ccc[nH]3)O[C@H]1CCO2: 1.5
- CN(CN)[C@]12C[C@H](S(N)(=O)=O)[C@@H](CNc3ccc[nH]3)O[C@@H]1CCO2: 11.0
- CN(CN)[C@]12C[C@H](S(N)(=O)=O)[C@H](CNc3ccc[nH]3)O[C@@H]1CCO2: 7.2

C10H11F3 (±0.6 kcal/mol)

- CC(C)c1ccccc1C(F)(F)F: 0.0
- C=C(C)/C=C/C=C/C=C/C(F)(F)F: 41.0

C21H26NOP (±0.3 kcal/mol)

- C#C[C@H]1C[C@H]([C@H](O)P(C)C)C[C@H]1Cc1cccc2cncc(C)c12: 0.1
- C#C[C@H]1C[C@H]([C@H](O)P(C)C)C[C@@H]1Cc1cccc2cncc(C)c12: 0.0
- C#C[C@H]1C[C@H]([C@@H](O)P(C)C)C[C@@H]1Cc1cccc2cncc(C)c12: 0.3
- C#C[C@H]1C[C@H]([C@@H](O)P(C)C)C[C@H]1Cc1cccc2cncc(C)c12: 0.7